Heats of reaction, computed (isolated molecules, 298.15 K, from a machine-learned potential, ±0.03 eV)

{"reaction": "O=C(NCO)c1cccc([N+](=O)[O-])c1 = O=CNC(=O)c1cccc([N+](=O)[O-])c1 + hydrogen ([H][H])", "reaction_enthalpy_ev": 0.534, "gibbs_energy_of_reaction_ev": 0.153, "log10_k": -2.6}